**Conformers, computed (gas phase, atoms numbered as in the SMILES, hydrogens last, ±0.1 kcal/mol)**

**CC(=O)COC(=N)Cc1ccc([N+](=O)[O-])cc1**

| conformer | shape | ΔE (kcal/mol) |
| --- | --- | --- |
| 1 | C1-C2-C4-O5 -166°; C2-C4-O5-C6 70°; C4-O5-C6-N7 7°; O5-C6-C8-C9 180°; C6-C8-C9-C10 91° | 0.00 |
| 2 | C1-C2-C4-O5 -163°; C2-C4-O5-C6 70°; C4-O5-C6-N7 1°; O5-C6-C8-C9 66°; C6-C8-C9-C10 16° | 0.44 |
| 3 | C1-C2-C4-O5 -163°; C2-C4-O5-C6 70°; C4-O5-C6-N7 2°; O5-C6-C8-C9 60°; C6-C8-C9-C10 -150° | 0.51 |
| 4 | C1-C2-C4-O5 -9°; C2-C4-O5-C6 -79°; C4-O5-C6-N7 3°; O5-C6-C8-C9 -179°; C6-C8-C9-C10 90° | 1.03 |
| 5 | C1-C2-C4-O5 166°; C2-C4-O5-C6 -71°; C4-O5-C6-N7 -5°; O5-C6-C8-C9 62°; C6-C8-C9-C10 83° | 1.20 |

**CC(=O)NCC(=N)OC[C@@H]1CO1**

| conformer | shape | ΔE (kcal/mol) |
| --- | --- | --- |
| 1 | C1-C2-N4-C5 179°; C2-N4-C5-C6 179°; N4-C5-C6-N7 3°; C5-C6-O8-C9 -170°; C6-O8-C9-C10 -79°; hydrogen bond N7-H···O12 2.12 Å | 0.00 |
| 2 | C1-C2-N4-C5 179°; C2-N4-C5-C6 98°; N4-C5-C6-N7 -7°; C5-C6-O8-C9 -180°; C6-O8-C9-C10 177° | 0.46 |
| 3 | C1-C2-N4-C5 179°; C2-N4-C5-C6 -176°; N4-C5-C6-N7 1°; C5-C6-O8-C9 -178°; C6-O8-C9-C10 180° | 1.26 |
| 4 | C1-C2-N4-C5 177°; C2-N4-C5-C6 -172°; N4-C5-C6-N7 -5°; C5-C6-O8-C9 163°; C6-O8-C9-C10 90°; hydrogen bond N7-H···O12 2.20 Å | 1.33 |
| 5 | C1-C2-N4-C5 -180°; C2-N4-C5-C6 178°; N4-C5-C6-N7 1°; C5-C6-O8-C9 -179°; C6-O8-C9-C10 176° | 1.65 |

**CC(=O)NCC(=N)OCC=O**

| conformer | shape | ΔE (kcal/mol) |
| --- | --- | --- |
| 1 | C1-C2-N4-C5 176°; C2-N4-C5-C6 100°; N4-C5-C6-N7 -5°; C5-C6-O8-C9 177°; C6-O8-C9-C10 71° | 0.00 |
| 2 | C1-C2-N4-C5 -178°; C2-N4-C5-C6 80°; N4-C5-C6-N7 -70°; C5-C6-O8-C9 179°; C6-O8-C9-C10 69°; hydrogen bond N7-H···O3 2.27 Å | 0.73 |
| 3 | C1-C2-N4-C5 178°; C2-N4-C5-C6 -79°; N4-C5-C6-N7 68°; C5-C6-O8-C9 -175°; C6-O8-C9-C10 74°; hydrogen bond N7-H···O3 2.25 Å | 1.22 |
| 4 | C1-C2-N4-C5 -178°; C2-N4-C5-C6 80°; N4-C5-C6-N7 -84°; C5-C6-O8-C9 -177°; C6-O8-C9-C10 176° | 2.03 |
| 5 | C1-C2-N4-C5 -179°; C2-N4-C5-C6 176°; N4-C5-C6-N7 -1°; C5-C6-O8-C9 180°; C6-O8-C9-C10 178° | 2.33 |